Computed bond dissociation enthalpy by substituent (isolated molecules, 298.15 K, machine-learned potential, ±0.5 kcal/mol)

| substituent | molecule | product | bond dissociation enthalpy (kcal/mol) |
| --- | --- | --- | --- |
| vinyl | C=CCC(=N)c1ccc(C)cc1 | C=CCC(=[N])c1ccc(C)cc1 + [H] | 92.1 |
| ethyl | CCCC(=N)c1ccc(C)cc1 | CCCC(=[N])c1ccc(C)cc1 + [H] | 91.1 |
| ethynyl | C#CCC(=N)c1ccc(C)cc1 | C#CCC(=[N])c1ccc(C)cc1 + [H] | 93.5 |
| H | CC(=N)c1ccc(C)cc1 | CC(=[N])c1ccc(C)cc1 + [H] | 91.4 |
| nitro | Cc1ccc(C(=N)C[N+](=O)[O-])cc1 | Cc1ccc(C(=[N])C[N+](=O)[O-])cc1 + [H] | 92.8 |